Reaction enthalpies from bond strengths, calculated (isolated molecules, 298.15 K, bond dissociation enthalpies in kJ/mol, ±2 kJ/mol)

Nc1cccc2cc(Cl)[nH]c12 + Br (hydrogen bromide) -> NBr + Clc1cc2ccccc2[nH]1
Broken: N-C in Nc1cccc2cc(Cl)[nH]c12 435, Br-H in Br (hydrogen bromide) 365
Formed: N-Br in NBr 218, C-H in Clc1cc2ccccc2[nH]1 476
ΔH = 800 - 694 = 106 kJ/mol

Nc1cccc2cc(O)[nH]c12 + Br (hydrogen bromide) -> Oc1cc2cccc(Br)c2[nH]1 + N (ammonia)
Broken: C-N in Nc1cccc2cc(O)[nH]c12 434, Br-H in Br (hydrogen bromide) 365
Formed: C-Br in Oc1cc2cccc(Br)c2[nH]1 353, N-H in N (ammonia) 449
ΔH = 799 - 802 = -3 kJ/mol